Geometry and vibrations, computed (isolated molecules, Å, at the energy minimum)

O=C(O)[C@@H]1CO1, C3H4O3:

Vibrational wavenumbers, cm⁻¹: 120, 259, 285, 488, 625, 705, 746, 816, 874, 924, 1022, 1100, 1162, 1173, 1236, 1262, 1372, 1420, 1530, 1857, 3128, 3198, 3231, 3686
Zero-point energy: 46.1 kcal/mol
Entropy at 298.15 K (vibrations below 60 cm^-1 counted as 60): 310.6 J/(mol K)
Rotational constants (GHz): 7.765, 3.007, 2.495

10
O=C(O)[C@@H]1CO1 C3H4O3
H -2.10 0.86 0.19
O 2.11 0.88 -0.55
O 1.54 -0.97 0.56
H 0.73 -1.50 0.61
O -0.99 -0.90 -0.25
C 1.28 0.09 -0.22
H -0.87 0.36 1.46
C -0.17 0.21 -0.62
C -1.18 0.35 0.43
H -0.34 0.62 -1.60

BrCNc1ccccc1, C7H8BrN:

Vibrational wavenumbers, cm⁻¹: 46, 70, 184, 262, 309, 413, 456, 494, 514, 573, 592, 626, 701, 763, 797, 831, 898, 949, 976, 996, 1015, 1050, 1108, 1161, 1173, 1204, 1236, 1241, 1310, 1349, 1366, 1477, 1501, 1534, 1556, 1645, 1657, 3134, 3170, 3187, 3196, 3207, 3213, 3216, 3612
Zero-point energy: 85.7 kcal/mol
Entropy at 298.15 K (vibrations below 60 cm^-1 counted as 60): 385.8 J/(mol K)
Rotational constants (GHz): 2.839, 0.541, 0.494

17
BrCNc1ccccc1 C7H8BrN
C -0.03 1.48 1.35
C 0.16 -0.24 -0.32
H 0.34 3.50 0.70
C 0.29 2.46 0.42
H -0.05 -1.71 -1.71
H 0.77 2.82 -1.65
C -0.10 0.14 0.99
C 0.47 0.74 -1.27
Br -2.28 -2.61 0.46
H -0.23 1.76 2.38
C -0.30 -2.60 0.10
N 0.15 -1.58 -0.73
C 0.53 2.08 -0.90
H 0.67 0.45 -2.29
H -0.38 -0.59 1.73
H -0.13 -3.57 -0.35
H 0.13 -2.55 1.09

O=[N+]([O-])/C=C/C=C\C=C/c1ccco1, C10H9NO3:

Vibrational wavenumbers, cm⁻¹: 24, 42, 59, 62, 113, 152, 185, 199, 220, 257, 376, 381, 472, 496, 579, 603, 671, 676, 718, 739, 752, 780, 785, 821, 835, 866, 886, 900, 942, 970, 993, 994, 1018, 1023, 1040, 1106, 1158, 1186, 1226, 1243, 1251, 1284, 1315, 1324, 1382, 1406, 1432, 1459, 1525, 1572, 1584, 1632, 1660, 1678, 3170, 3173, 3190, 3212, 3224, 3251, 3259, 3271, 3293
Zero-point energy: 108.8 kcal/mol
Entropy at 298.15 K (vibrations below 60 cm^-1 counted as 60): 476.7 J/(mol K)
Rotational constants (GHz): 3.264, 0.194, 0.183

23
O=[N+]([O-])/C=C/C=C\C=C/c1ccco1 C10H9NO3
H 0.44 2.20 -1.61
C 1.50 0.45 -2.12
H 2.16 1.86 -3.64
O -3.42 1.54 3.62
C 2.97 -0.24 -3.66
C 2.20 0.87 -3.21
H 3.01 -2.28 -2.74
C -2.40 -0.50 3.29
H -0.77 1.52 0.25
H -0.72 -1.94 1.83
O -3.87 -0.10 4.97
O 1.79 -0.86 -1.86
C -1.72 -0.07 2.22
N -3.29 0.39 4.01
H 0.53 -1.28 -0.06
C -0.11 -0.54 0.39
H -1.87 0.96 1.93
H 3.64 -0.28 -4.50
C -0.82 -0.92 1.48
C 0.57 1.18 -1.29
C 2.68 -1.26 -2.81
C -0.13 0.77 -0.20
H -2.37 -1.49 3.72

Cc1ccc([C@@](N)(O)CC2CCC2)cc1, C13H19NO:

Vibrational wavenumbers, cm⁻¹: 18, 31, 45, 61, 102, 127, 187, 189, 206, 266, 302, 327, 337, 353, 369, 376, 419, 428, 489, 502, 538, 598, 644, 649, 683, 741, 777, 799, 816, 837, 846, 862, 873, 911, 938, 945, 973, 976, 994, 996, 1007, 1040, 1047, 1061, 1065, 1120, 1131, 1137, 1165, 1192, 1199, 1204, 1229, 1242, 1253, 1258, 1267, 1270, 1294, 1301, 1322, 1336, 1361, 1403, 1417, 1421, 1434, 1472, 1482, 1490, 1497, 1501, 1517, 1551, 1620, 1652, 1665, 3021, 3038, 3047, 3050, 3064, 3066, 3084, 3104, 3109, 3118, 3127, 3130, 3170, 3170, 3200, 3201, 3494, 3589, 3814
Zero-point energy: 186.9 kcal/mol
Entropy at 298.15 K (vibrations below 60 cm^-1 counted as 60): 512.4 J/(mol K)
Rotational constants (GHz): 0.817, 0.440, 0.341

34
Cc1ccc([C@@](N)(O)CC2CCC2)cc1 C13H19NO
H -2.99 -1.63 -0.73
H -1.57 1.84 -2.77
H 3.52 -2.24 -0.96
C 1.56 -1.26 -0.37
C -3.16 -0.35 -3.12
H 1.85 1.37 0.54
H -1.33 0.61 2.90
C -1.64 -0.39 0.37
H 2.56 -3.10 0.26
H 3.83 -0.33 0.62
C -0.84 1.56 -0.77
H 2.00 1.05 2.27
H 3.67 -1.55 1.90
H -3.50 0.53 -3.67
C -0.86 0.76 0.37
C 3.21 -1.14 1.00
N -0.07 2.57 1.76
H 1.74 -0.47 -1.10
H 0.42 2.82 2.61
H 1.19 -1.33 1.78
C 1.73 -0.70 1.07
H -1.03 2.88 1.84
H -4.03 -0.94 -2.85
H -2.54 -0.94 -3.79
H -1.65 -1.03 1.24
C -2.37 0.05 -1.90
O -0.40 0.41 2.73
C 1.47 0.76 1.36
C -2.39 -0.74 -0.75
C 2.82 -2.11 -0.14
C -0.00 1.14 1.57
H 0.63 -1.76 -0.62
C -1.59 1.20 -1.89
H -0.25 2.46 -0.78

C=C[C@@H](S)S/C=C\C(F)(F)F, C6H7F3S2:

Vibrational wavenumbers, cm⁻¹: 19, 32, 71, 85, 122, 148, 233, 241, 264, 284, 288, 365, 463, 496, 519, 562, 571, 584, 702, 723, 732, 785, 790, 877, 890, 946, 951, 1007, 1024, 1098, 1158, 1173, 1222, 1237, 1275, 1308, 1328, 1407, 1456, 1675, 1686, 2712, 3075, 3153, 3171, 3174, 3210, 3246
Zero-point energy: 75.1 kcal/mol
Entropy at 298.15 K (vibrations below 60 cm^-1 counted as 60): 465.5 J/(mol K)
Rotational constants (GHz): 1.737, 0.377, 0.362

18
C=C[C@@H](S)S/C=C\C(F)(F)F C6H7F3S2
H 0.79 -0.32 -0.64
F 0.61 2.73 1.77
H 2.44 1.39 -0.64
C 1.67 2.63 0.96
C 1.62 1.45 0.06
C 0.69 0.49 0.07
C -1.77 -1.12 -0.97
F 1.73 3.77 0.25
H -0.49 -2.57 -1.84
H -2.27 -1.36 1.07
C -1.38 -1.23 0.46
F 2.76 2.61 1.74
H -2.54 -0.38 -1.16
S -0.72 0.36 1.08
C -1.26 -1.82 -1.98
H -1.61 -1.66 -2.99
H -0.01 -2.32 2.02
S -0.27 -2.64 0.75